Enthalpies of homolysis of O=C(COS(=O)(=O)O)OCF, computed (isolated molecules, 298.15 K, machine-learned potential, ±2 kJ/mol)

bond,radicals formed,enthalpy of homolysis (kJ/mol)
C-F,[CH2]OC(=O)COS(=O)(=O)O + fluorine atom ([F]),480.3
O-H,[O]S(=O)(=O)OCC(=O)OCF + hydrogen atom ([H]),479.9
C-H,O=C(COS(=O)(=O)O)O[CH]F + hydrogen atom ([H]),429.7
C-O,[O]C(=O)COS(=O)(=O)O + [CH2]F,415.1
C-O,O=[C]COS(=O)(=O)O + [O]CF,405.9
O-S,O=C(CO[S](=O)=O)OCF + hydroxyl radical ([OH]),402.3
C-C,O=[C]OCF + [CH2]OS(=O)(=O)O,397.8
C-H,O=C([CH]OS(=O)(=O)O)OCF + hydrogen atom ([H]),391.8
O-S,[O]CC(=O)OCF + O=[S](=O)O,369.8
C-O,[CH2]C(=O)OCF + [O]S(=O)(=O)O,358.8